Relaxed molecules, calculated positions (Å). Atoms in no particular order

Positions:
H1 1.156 -0.581 1.764
S2 -0.002 1.319 0.882
N3 -0.439 0.376 -0.467
C4 0.322 0.034 2.091
O5 0.127 -0.779 -2.336
H6 -0.569 -0.566 2.261
O7 1.746 -0.158 -0.906
H8 -2.345 1.105 -1.549
S9 -2.080 0.041 -0.776
C10 0.585 -0.190 -1.217
H11 0.910 -1.150 -2.758
H12 0.589 0.549 3.012

Bonds of each atom but hydrogen, with their lengths:
S2: N3 1.703, C4 1.794
N3: S2 1.703, S9 1.703, C10 1.390
C4: H1 1.087, S2 1.794, H6 1.088, H12 1.088
O5: C10 1.345, H11 0.964
O7: C10 1.202
S9: N3 1.703, H8 1.342
C10: N3 1.390, O5 1.345, O7 1.202

Double bond: O7=C10

SMILES: CSN(S)C(=O)O

Atoms in the order of the SMILES: C4, S2, N3, S9, C10, O7, O5


Positions:
H1 0.013 -2.697 -1.363
C2 -2.450 1.025 0.686
O3 -0.900 -1.696 1.006
H4 1.233 2.217 0.617
C5 -0.153 0.634 1.112
C6 -0.147 -0.826 0.644
H7 -0.378 0.717 2.178
H8 -2.624 1.232 1.745
H9 -2.694 -0.018 0.484
C10 1.487 0.422 -0.638
H11 1.952 0.827 1.445
H12 0.911 0.898 -1.429
F13 1.494 -1.954 -2.473
F14 -0.460 -0.996 -2.273
H15 1.727 -1.618 0.070
H16 -3.079 1.671 0.080
C17 1.217 1.133 0.698
C18 0.465 -1.738 -1.609
O19 -1.110 1.329 0.335
H20 2.537 0.434 -0.917
C21 0.959 -0.994 -0.398

Bonds of each atom but hydrogen, with their lengths:
C2: H8 1.093, H9 1.090, H16 1.086, O19 1.418
O3: C6 1.206
C5: C6 1.533, H7 1.093, C17 1.516, O19 1.415
C6: O3 1.206, C5 1.533, C21 1.529
C10: H12 1.088, C17 1.537, H20 1.087, C21 1.530
F13: C18 1.361
F14: C18 1.359
C17: H4 1.087, C5 1.516, C10 1.537, H11 1.092
C18: H1 1.088, F13 1.361, F14 1.359, C21 1.505
O19: C2 1.418, C5 1.415
C21: C6 1.529, C10 1.530, H15 1.095, C18 1.505

Double bond: O3=C6

C21 [C@H]: H15, C18, C6 anticlockwise seen from C10

SMILES: CO[C@@H]1CC[C@H](C(F)F)C1=O

Atoms in the order of the SMILES: C2, O19, C5, C17, C10, C21, C18, F14, F13, C6, O3


Positions:
H1 -0.907 1.645 -0.946
N2 -2.341 -0.262 -0.102
H3 -0.219 4.328 0.061
C4 1.003 -1.074 1.193
C5 -1.118 0.133 0.582
H6 -1.590 3.971 -1.047
O7 -3.189 2.467 0.666
C8 2.081 -1.894 0.890
H9 1.278 -2.662 -2.317
O10 3.327 -3.786 -1.837
C11 -1.293 4.169 -0.019
H12 0.285 1.787 0.382
H13 -2.675 -1.145 0.264
H14 0.925 -0.640 2.182
H15 -3.058 0.437 0.066
C16 -0.749 1.549 0.131
C17 0.016 -0.809 0.244
N18 3.285 -3.314 -0.711
S19 -1.769 2.768 0.992
C20 0.112 -1.383 -1.023
C21 2.150 -2.445 -0.380
C22 1.183 -2.206 -1.344
H23 -1.827 5.035 0.367
H24 -0.667 -1.188 -1.746
H25 -1.216 0.147 1.678
O26 4.121 -3.510 0.159
H27 2.850 -2.114 1.613

Bonds of each atom but hydrogen, with their lengths:
N2: C5 1.456, H13 1.013, H15 1.015
C4: C8 1.388, H14 1.083, C17 1.395
C5: N2 1.456, C16 1.531, C17 1.512, H25 1.100
O7: S19 1.488
C8: C4 1.388, C21 1.386, H27 1.078
O10: N18 1.222
C11: H3 1.089, H6 1.088, S19 1.792, H23 1.088
C16: H1 1.093, C5 1.531, H12 1.090, S19 1.808
C17: C4 1.395, C5 1.512, C20 1.394
N18: O10 1.222, C21 1.467, O26 1.222
S19: O7 1.488, C11 1.792, C16 1.808
C20: C17 1.394, C22 1.388, H24 1.081
C21: C8 1.386, N18 1.467, C22 1.386
C22: H9 1.079, C20 1.388, C21 1.386
O26: N18 1.222

Double bonds: O7=S19, N18=O26
Aromatic bonds: C4:C8, C4:C17, C8:C21, C17:C20, C20:C22, C21:C22

C5 [C@@H]: H25, N2, C17 clockwise seen from C16

SMILES: C[S@@](=O)C[C@@H](N)c1ccc([N+](=O)[O-])cc1

Atoms in the order of the SMILES: C11, S19, O7, C16, C5, N2, C17, C20, C22, C21, N18, O26, O10, C8, C4